**Conformers (computed, gas phase, atoms numbered as in the SMILES, hydrogens last, ±0.1 kcal/mol)**

C=C/C=C(/C(=O)CC=C)[C@@H]1CO1

| conformer | shape | energy above the lowest (kcal/mol) |
| --- | --- | --- |
| 1 | C1-C2-C3-C4 177°; C3-C4-C5-O6 176°; C4-C5-C7-C8 -174°; C5-C7-C8-C9 129°; C3-C4-C10-C11 96° | 0.00 |
| 2 | C1-C2-C3-C4 178°; C3-C4-C5-O6 179°; C4-C5-C7-C8 179°; C5-C7-C8-C9 -129°; C3-C4-C10-C11 95° | 0.06 |
| 3 | C1-C2-C3-C4 -180°; C3-C4-C5-O6 11°; C4-C5-C7-C8 70°; C5-C7-C8-C9 -120°; C3-C4-C10-C11 -62° | 0.33 |
| 4 | C1-C2-C3-C4 179°; C3-C4-C5-O6 -178°; C4-C5-C7-C8 -80°; C5-C7-C8-C9 -5°; C3-C4-C10-C11 91° | 0.69 |
| 5 | C1-C2-C3-C4 180°; C3-C4-C5-O6 9°; C4-C5-C7-C8 177°; C5-C7-C8-C9 129°; C3-C4-C10-C11 -57° | 0.95 |

C=C/C=C(\C(=O)CC=C)[C@@H]1CO1

| conformer | shape | energy above the lowest (kcal/mol) |
| --- | --- | --- |
| 1 | C1-C2-C3-C4 -180°; C3-C4-C5-O6 23°; C4-C5-C7-C8 81°; C5-C7-C8-C9 -121°; C3-C4-C10-C11 74° | 0.00 |
| 2 | C1-C2-C3-C4 178°; C3-C4-C5-O6 103°; C4-C5-C7-C8 -179°; C5-C7-C8-C9 124°; C3-C4-C10-C11 -146° | 0.25 |
| 3 | C1-C2-C3-C4 -176°; C3-C4-C5-O6 -149°; C4-C5-C7-C8 -120°; C5-C7-C8-C9 134°; C3-C4-C10-C11 63° | 0.31 |
| 4 | C1-C2-C3-C4 179°; C3-C4-C5-O6 27°; C4-C5-C7-C8 73°; C5-C7-C8-C9 14°; C3-C4-C10-C11 74° | 0.52 |
| 5 | C1-C2-C3-C4 177°; C3-C4-C5-O6 129°; C4-C5-C7-C8 -84°; C5-C7-C8-C9 110°; C3-C4-C10-C11 75° | 0.97 |

CP(C)[C@@]12CCCCCC[C@@H]1CNCC[C@H](C=O)C2

| conformer | shape | energy above the lowest (kcal/mol) |
| --- | --- | --- |
| 1 | C1-P2-C4-C5 38°; C15-C16-C17-O18 5° | 0.00 |
| 2 | C1-P2-C4-C5 72°; C15-C16-C17-O18 103° | 0.29 |
| 3 | C1-P2-C4-C5 24°; C15-C16-C17-O18 0° | 0.64 |
| 4 | C1-P2-C4-C5 -180°; C15-C16-C17-O18 -128° | 2.52 |

CP(C)[C@@]12CCCCCC[C@H]1CNCC[C@@H](C=O)C2

| conformer | shape | energy above the lowest (kcal/mol) |
| --- | --- | --- |
| 1 | C1-P2-C4-C5 -55°; C15-C16-C17-O18 130° | 0.00 |
| 2 | C1-P2-C4-C5 148°; C15-C16-C17-O18 2° | 1.05 |
| 3 | C1-P2-C4-C5 80°; C15-C16-C17-O18 124° | 1.66 |
| 4 | C1-P2-C4-C5 63°; C15-C16-C17-O18 129° | 2.34 |
| 5 | C1-P2-C4-C5 173°; C15-C16-C17-O18 2° | 3.80 |

C[S@@](=O)[C@H](O)C(=O)CC(N)=O

| conformer | shape | energy above the lowest (kcal/mol) |
| --- | --- | --- |
| 1 | C1-S2-C4-O5 69°; S2-C4-O5-H16 -115°; S2-C4-C6-O7 110°; C4-C6-C8-C9 -52°; C6-C8-C9-N10 96°; hydrogen bond O5-H···O7 1.96 Å; hydrogen bond N10-H···O3 1.98 Å | 0.00 |
| 2 | C1-S2-C4-O5 64°; S2-C4-O5-H16 -111°; S2-C4-C6-O7 106°; C4-C6-C8-C9 132°; C6-C8-C9-N10 -75°; hydrogen bond O5-H···O7 1.99 Å; hydrogen bond N10-H···O3 1.96 Å | 1.29 |
| 3 | C1-S2-C4-O5 -41°; S2-C4-O5-H16 -70°; S2-C4-C6-O7 -66°; C4-C6-C8-C9 -59°; C6-C8-C9-N10 -97°; hydrogen bond O5-H···O11 1.75 Å | 2.81 |

OCC[C@@H]1OCCC[C@@H]2NCC[C@@H]21

| conformer | shape | energy above the lowest (kcal/mol) |
| --- | --- | --- |
| 1 | H14-O1-C2-C3 -41°; O1-C2-C3-C4 74°; C2-C3-C4-O5 -58°; hydrogen bond O1-H···O5 1.97 Å | 0.00 |
| 2 | H14-O1-C2-C3 178°; O1-C2-C3-C4 -64°; C2-C3-C4-O5 -65° | 1.11 |
| 3 | H14-O1-C2-C3 -68°; O1-C2-C3-C4 -62°; C2-C3-C4-O5 -66° | 1.46 |
| 4 | H14-O1-C2-C3 46°; O1-C2-C3-C4 -69°; C2-C3-C4-O5 47°; hydrogen bond O1-H···O5 1.94 Å | 2.20 |
| 5 | H14-O1-C2-C3 45°; O1-C2-C3-C4 -69°; C2-C3-C4-O5 48°; hydrogen bond O1-H···O5 1.94 Å | 2.21 |